Calculated reaction thermochemistry (gas phase, 298.15 K, ±2 kJ/mol)

| reaction | type | reaction enthalpy (kJ/mol) | Gibbs energy of reaction (kJ/mol) |
| --- | --- | --- | --- |
| N#CCC(O)CBr -> C=C(O)CC#N + hydrogen bromide, Br | loss of hydrogen bromide | 55.4 | 10.0 |
| N#CCC(O)CBr + ammonia, N -> N#CCC(O)CN + hydrogen bromide, Br | exchange of bromine for amino | 11.4 | 13.3 |
| N#CCC(O)CBr -> N#CC=CCBr + water, O | loss of water | 49.6 | 0.7 |
| N#CCC(O)CBr + chlorine, ClCl -> N#CCC(O)(Cl)CBr + hydrogen chloride, Cl | chlorination of a saturated carbon | -129.2 | -126.1 |
| N#CCC(O)CC(=O)O + methylamine, CN -> CNC(=O)CC(O)CC#N + water, O | condensation of the acid with methylamine | -35.9 | -31.8 |
| N#CCC(O)CC(=O)O + water, O -> NC(=O)CC(O)CC(=O)O | addition of water to the C≡N bond | -78.9 | -29.9 |
| N#CCC(O)CC(=O)O + chlorine, ClCl -> N#CCC(O)(Cl)CC(=O)O + hydrogen chloride, Cl | chlorination of a saturated carbon | -134.7 | -130.1 |
| N#CCC(O)CC(=O)O + methane, C -> CCC(O)CC#N + formic acid, O=CO | exchange of groups with methane | 45.5 | 36.0 |
| N#CCC(O)CC(N)=O -> N#CCC(=O)CC(N)=O + hydrogen, [H][H] | loss of hydrogen from the alcohol | 86.1 | 46.0 |
| N#CCC(O)CC(N)=O -> N#CCC=CC(N)=O + water, O | loss of water | 57.9 | 5.9 |
| N#CCC(O)CC(N)=O + water, O -> ammonia, N + N#CCC(O)CC(=O)O | hydrolysis of the C(=O)-N bond | 9.4 | 8.6 |
| N#CCC(O)CC(N)=O + chlorine, ClCl -> N#CC(Cl)C(O)CC(N)=O + hydrogen chloride, Cl | chlorination of a saturated carbon | -96.8 | -95.7 |